**Enthalpies of isomers (computed, gas phase, 298.15 K)**

C18H26O2S2Si (±0.3 kcal/mol):

isomer: relative enthalpy (kcal/mol)
CS[C@@H]1C[C@@H]2[C@H](O1)SC[C@H]2C(=O)[C@H](c1ccccc1)[Si](C)(C)C: 0.0
CS[C@@H]1C[C@H]2[C@H](O1)SC[C@@H]2C(=O)[C@@H](c1ccccc1)[Si](C)(C)C: 10.9
CS[C@@H]1C[C@@H]2[C@@H](O1)SC[C@H]2C(=O)[C@H](c1ccccc1)[Si](C)(C)C: 12.7

C6H8O3 (±0.19 kcal/mol):

COC(=O)C/C=C/C=O: 0.0
COC(=O)C/C=C\C=O: 2.0

C10H13NOS (±0.6 kcal/mol):

CSCNc1cccc(C(C)=O)c1: 0.0
CCCOC(=S)Cc1ccncc1: 8.2

C6H8BrF3O2 (±0.5 kcal/mol):

O=C(O)[C@@H](CCBr)CC(F)(F)F: 0.0
C[C@@H](CBr)OC(=O)CC(F)(F)F: 8.7
COC(=O)[C@@H](Br)CCC(F)(F)F: 11.3
COC(=O)CC[C@@H](Br)C(F)(F)F: 11.4

C10H11FO (±0.2 kcal/mol):

O/C(=C\c1ccccc1)CCF: 0.0
O/C(=C/c1ccccc1)CCF: 1.5

C7H11NO4 (±0.2 kcal/mol):

COC(=O)/C=C/[C@@H](O)NC(C)=O: 0.0
COC(=O)/C=C\[C@@H](O)NC(C)=O: 0.9

C5H12B2O2 (±0.4 kcal/mol):

OB(O)CBC1CCC1: 0.0
OB(O)BCC1CCC1: 21.2

C7H9ClO (±0.19 kcal/mol):

C=C[C@@H](C=O)/C=C/CCl: 0.0
C=C[C@@H](C=O)/C=C\CCl: 1.3